Electron affinities of radicals (computed, isolated molecules, 298.15 K, ±0.5 kcal/mol)

radical: anion | electron affinity (kcal/mol)
[CH2]C(=O)NCC(=O)OCCl: [CH2-]C(=O)NCC(=O)OCCl | 44.1
CC(=O)N[CH]C(=O)OCCl: CC(=O)N[CH-]C(=O)OCCl | 48.2
CC(=O)[N]CC(=O)OCCl: CC(=O)[N-]CC(=O)OCCl | 72.3